## Enthalpies of homolysis (calculated, isolated molecules, 298.15 K, from a machine-learned potential, ±0.5 kcal/mol)

### CCC=NCC(N)=O

bond: radicals formed; enthalpy of homolysis (kcal/mol)
N-H: CCC=NCC([NH])=O + [H]; 115.4
C-N: CCC=NC[C]=O + [NH2]; 102.3
C-H: [CH2]CC=NCC(N)=O + [H]; 101.9
C-H: CC[C]=NCC(N)=O + [H]; 97.9
C-C: [CH2]C + [CH]=NCC(N)=O; 91.6
C-H: C[CH]C=NCC(N)=O + [H]; 87.1
C-H: CCC=N[CH]C(N)=O + [H]; 84.2
C-C: [CH3] + [CH2]C=NCC(N)=O; 78.9
C-C: [CH2]N=CCC + N[C]=O; 78.0
C-N: CCC=[N] + [CH2]C(N)=O; 73.6

### CCC=NCC1CC1

C-H: CCC=NCC1[CH]C1 + [H]; 109.1
C-H: CCC=NC[C]1CC1 + [H]; 107.1
C-H: [CH2]CC=NCC1CC1 + [H]; 101.8
C-H: CC[C]=NCC1CC1 + [H]; 96.7
C-C: [CH2]C + [CH]=NCC1CC1; 89.7
C-C: [CH2]N=CCC + [CH]1CC1; 87.6
C-H: C[CH]C=NCC1CC1 + [H]; 87.3
C-H: CCC=N[CH]C1CC1 + [H]; 84.0
C-C: [CH3] + [CH2]C=NCC1CC1; 79.0
C-N: CCC=[N] + [CH2]C1CC1; 72.5

### CCC=NCCC(C)=O

C-H: [CH2]CC=NCCC(C)=O + [H]; 101.7
C-H: CC[C]=NCCC(C)=O + [H]; 98.1
C-H: [CH2]C(=O)CCN=CCC + [H]; 96.4
C-H: CCC=NC[CH]C(C)=O + [H]; 94.2
C-C: [CH2]C + [CH]=NCCC(C)=O; 90.9
C-H: CCC=N[CH]CC(C)=O + [H]; 87.7
C-H: C[CH]C=NCCC(C)=O + [H]; 87.4
C-C: [CH2]CN=CCC + C[C]=O; 85.2
C-C: CCC=NCC[C]=O + [CH3]; 84.8
C-C: [CH3] + [CH2]C=NCCC(C)=O; 79.1
C-N: CCC=[N] + [CH2]CC(C)=O; 76.2
C-C: [CH2]N=CCC + [CH2]C(C)=O; 74.2

### CCC=NCCF

C-F: [CH2]CN=CCC + [F]; 113.6
C-H: [CH2]CC=NCCF + [H]; 101.8
C-H: CCC=NC[CH]F + [H]; 100.5
C-H: CC[C]=NCCF + [H]; 97.5
C-C: [CH2]C + [CH]=NCCF; 90.9
C-H: CCC=N[CH]CF + [H]; 88.6
C-H: C[CH]C=NCCF + [H]; 87.5
C-C: [CH2]N=CCC + [CH2]F; 81.3
C-C: [CH3] + [CH2]C=NCCF; 79.3
C-N: CCC=[N] + [CH2]CF; 76.2

### CCC=NC[SiH3]

C-H: [CH2]CC=NC[SiH3] + [H]; 101.9
C-H: CC[C]=NC[SiH3] + [H]; 96.7
Si-H: CCC=NC[SiH2] + [H]; 92.5
C-C: [CH2]C + [CH]=NC[SiH3]; 89.7
C-H: CCC=N[CH][SiH3] + [H]; 87.4
C-H: C[CH]C=NC[SiH3] + [H]; 85.9
C-C: [CH3] + [CH2]C=NC[SiH3]; 77.5
C-Si: [CH2]N=CCC + [SiH3]; 73.2
C-N: CCC=[N] + [CH2][SiH3]; 70.7

### CCCN=CC1CC1

C-H: CCCN=CC1[CH]C1 + [H]; 108.9
C-H: [CH2]CCN=CC1CC1 + [H]; 101.3
C-C: [CH]=NCCC + [CH]1CC1; 100.4
C-H: CCCN=C[C]1CC1 + [H]; 100.1
C-H: C[CH]CN=CC1CC1 + [H]; 99.4
C-H: CCCN=[C]C1CC1 + [H]; 96.8
C-C: [CH3] + [CH2]CN=CC1CC1; 90.1
C-H: CC[CH]N=CC1CC1 + [H]; 85.9
C-C: [CH2]C + [CH2]N=CC1CC1; 76.8
C-N: [CH2]CC + [N]=CC1CC1; 76.1

### CCCN=CCC(=O)O

O-H: CCCN=CCC([O])=O + [H]; 111.4
C-O: CCCN=CC[C]=O + [OH]; 111.1
C-H: [CH2]CCN=CCC(=O)O + [H]; 101.9
C-H: C[CH]CN=CCC(=O)O + [H]; 100.0
C-H: CCCN=[C]CC(=O)O + [H]; 98.8
C-C: [CH3] + [CH2]CN=CCC(=O)O; 90.9
C-H: CC[CH]N=CCC(=O)O + [H]; 87.5
C-C: [CH]=NCCC + [CH2]C(=O)O; 87.0
C-H: CCCN=C[CH]C(=O)O + [H]; 86.4
C-C: [CH2]C=NCCC + O=[C]O; 82.3
C-C: [CH2]C + [CH2]N=CCC(=O)O; 79.5
C-N: [CH2]CC + [N]=CCC(=O)O; 78.1

### CCCN=CCCl

C-H: [CH2]CCN=CCCl + [H]; 101.9
C-H: C[CH]CN=CCCl + [H]; 100.1
C-H: CCCN=[C]CCl + [H]; 99.0
C-C: [CH3] + [CH2]CN=CCCl; 90.6
C-C: [CH]=NCCC + [CH2]Cl; 87.6
C-H: CCCN=C[CH]Cl + [H]; 87.1
C-H: CC[CH]N=CCCl + [H]; 85.8
C-C: [CH2]C + [CH2]N=CCCl; 77.7
C-N: [CH2]CC + [N]=CCCl; 77.4
C-Cl: [CH2]C=NCCC + [Cl]; 72.3